Calculated torsional profiles (gas phase, the rest relaxed at each angle, atoms numbered as in the SMILES, hydrogens last, from a machine-learned potential, ±0.004 eV):

FCc1cnc[nH]1:

F1-C2-C3-C4 angle (degrees)  energy (eV)
0                            0.145
30                           0.144
60                           0.099
90                           0.024
120                          0.000
150                          0.029
180                          0.072
210                          0.029
240                          0.000
270                          0.024
300                          0.099
330                          0.144

C[Si](C)(C)[C@@H]1CSCS1:

C1-Si2-C5-C6 angle (degrees)  energy (eV)
0                             0.077
30                            0.027
60                            0.001
90                            0.029
120                           0.077
150                           0.029
180                           0.000
210                           0.027
240                           0.077
270                           0.029
300                           0.000
330                           0.029

C=C(C)c1ccc([N+](=O)[O-])cc1:

C1-C2-C4-C5 angle (degrees)  energy (eV)
0                            0.014
30                           0.000
60                           0.040
90                           0.087
120                          0.040
150                          0.000
180                          0.014
210                          0.000
240                          0.040
270                          0.087
300                          0.040
330                          0.000

C#CCc1cccc(C=C)c1:

C2-C3-C4-C5 angle (degrees)  energy (eV)
0                            0.000
30                           0.005
60                           0.018
90                           0.023
120                          0.015
150                          0.003
180                          0.000
210                          0.003
240                          0.015
270                          0.023
300                          0.018
330                          0.005

C=C(C#CC)/C=C/C:

C1-C2-C6-C7 angle (degrees)  energy (eV)
0                            0.165
30                           0.138
60                           0.171
90                           0.263
120                          0.232
150                          0.071
180                          0.000
210                          0.071
240                          0.232
270                          0.263
300                          0.171
330                          0.138